**Conformers (calculated, gas phase, atoms numbered as in the SMILES, hydrogens last, from a machine-learned potential, ±0.1 kcal/mol)**

**FC(F)C(F)(F)c1cc(O[C@H]2CC[C@@H]3CCCCCC[C@@H]3C2)cs1**

conformer: shape, energy above the lowest (kcal/mol)
- 1: F1-C2-C4-F5 -179°; C2-C4-C7-C8 78°; C8-C9-O10-C11 -20°; C9-O10-C11-C12 170°; O10 on C11 equatorial; C15 on C14 equatorial; C20 on C21 axial, 0.00
- 2: F1-C2-C4-F5 -179°; C2-C4-C7-C8 72°; C8-C9-O10-C11 -24°; C9-O10-C11-C12 173°; O10 on C11 equatorial; C15 on C14 equatorial; C20 on C21 axial, 0.03
- 3: F1-C2-C4-F5 -61°; C2-C4-C7-C8 86°; C8-C9-O10-C11 -177°; C9-O10-C11-C12 78°; O10 on C11 equatorial; C15 on C14 equatorial; C20 on C21 axial, 0.46
- 4: F1-C2-C4-F5 -62°; C2-C4-C7-C8 -92°; C8-C9-O10-C11 -179°; C9-O10-C11-C12 159°; O10 on C11 equatorial; C15 on C14 equatorial; C20 on C21 axial, 1.57
- 5: F1-C2-C4-F5 176°; C2-C4-C7-C8 1°; C8-C9-O10-C11 -11°; C9-O10-C11-C12 166°; O10 on C11 equatorial; C15 on C14 equatorial; C20 on C21 axial, 2.59

**CC(=O)ON[C@H](O)C(=O)O**

- 1: C1-C2-O4-N5 -175°; C2-O4-N5-C6 -87°; O4-N5-C6-O7 -103°; N5-C6-O7-H16 -122°; N5-C6-C8-O9 127°; hydrogen bond O7-H···O9 1.99 Å; hydrogen bond O10-H···O3 1.80 Å, 0.00
- 2: C1-C2-O4-N5 177°; C2-O4-N5-C6 -109°; O4-N5-C6-O7 57°; N5-C6-O7-H16 -131°; N5-C6-C8-O9 142°; hydrogen bond N5-H···O3 1.99 Å; hydrogen bond O7-H···O9 2.07 Å, 0.30
- 3: C1-C2-O4-N5 179°; C2-O4-N5-C6 -114°; O4-N5-C6-O7 61°; N5-C6-O7-H16 -112°; N5-C6-C8-O9 120°; hydrogen bond N5-H···O3 2.00 Å; hydrogen bond O7-H···O9 2.05 Å, 0.90
- 4: C1-C2-O4-N5 175°; C2-O4-N5-C6 121°; O4-N5-C6-O7 58°; N5-C6-O7-H16 -134°; N5-C6-C8-O9 146°; hydrogen bond O7-H···O9 2.05 Å; hydrogen bond O10-H···O3 2.06 Å, 1.48
- 5: C1-C2-O4-N5 -176°; C2-O4-N5-C6 102°; O4-N5-C6-O7 -58°; N5-C6-O7-H16 -76°; N5-C6-C8-O9 87°; hydrogen bond N5-H···O3 2.02 Å, 1.61